# Reaction enthalpies from bond strengths, calculated (gas phase, 298.15 K, bond dissociation enthalpies in kJ/mol, machine-learned potential, ±2 kJ/mol)

CCN1CCN(S(C)(=O)=O)CC1 + O -> CS(=O)(=O)O + CCN1CCNCC1
Broken: S-N in CCN1CCN(S(C)(=O)=O)CC1 305.1, O-H in O 496.4
Formed: S-O in CS(=O)(=O)O 378.3, N-H in CCN1CCNCC1 398.2
ΔH = 801.5 - 776.5 = 25.0 kJ/mol

C=CCc1cccc(CCl)c1 + OO -> OCCl + C=CCc1cccc(O)c1
Broken: C-C in C=CCc1cccc(CCl)c1 421.5, O-O in OO 209.5
Formed: C-O in OCCl 395.7, C-O in C=CCc1cccc(O)c1 466.3
ΔH = 631.0 - 862.0 = -231.0 kJ/mol

CS(=O)(=O)c1cc(C#N)n[nH]1 + OO -> CS(=O)(=O)O + N#Cc1cc(O)[nH]n1
Broken: S-C in CS(=O)(=O)c1cc(C#N)n[nH]1 359.8, O-O in OO 209.5
Formed: S-O in CS(=O)(=O)O 378.3, C-O in N#Cc1cc(O)[nH]n1 488.0
ΔH = 569.3 - 866.3 = -297.0 kJ/mol